## Geometry and vibrations, calculated (isolated molecules, Å, at the energy minimum)

### CC(=O)c1ccncc1C(C)C, C10H13NO

Harmonic vibrations (cm^-1): 33, 73, 100, 144, 153, 180, 224, 260, 270, 281, 331, 356, 391, 447, 523, 548, 585, 613, 621, 723, 782, 794, 842, 914, 935, 951, 973, 978, 993, 1040, 1065, 1092, 1107, 1139, 1165, 1219, 1236, 1249, 1296, 1327, 1339, 1382, 1395, 1400, 1422, 1443, 1476, 1486, 1492, 1497, 1513, 1518, 1528, 1595, 1634, 1749, 3031, 3038, 3049, 3090, 3105, 3117, 3119, 3122, 3134, 3166, 3178, 3184, 3207
Zero-point energy: 5.726 eV
Entropy at 298.15 K (vibrations below 60 cm^-1 counted as 60): 448.8 J/(mol K)
Rotational constants (GHz): 1.075, 0.954, 0.574

25
CC(=O)c1ccncc1C(C)C
C 2.7102 -1.2549 -1.4002
C 1.4944 -0.3758 -1.2375
O 1.4273 0.7024 -1.7907
C 0.3680 -0.8879 -0.3898
C 0.1341 -2.2634 -0.3461
C -0.9430 -2.7535 0.3736
N -1.7694 -1.9683 1.0663
C -1.5166 -0.6596 1.0465
C -0.4776 -0.0409 0.3429
C -0.3278 1.4645 0.4010
C -1.2548 2.1227 -0.6213
C -0.5821 2.0272 1.7987
H 3.0336 -1.6611 -0.4434
H 2.4795 -2.0953 -2.0552
H 3.5025 -0.6674 -1.8529
H 0.7711 -2.9510 -0.8831
H -1.1523 -3.8147 0.3988
H -2.1952 -0.0528 1.6312
H 0.6949 1.7098 0.1233
H -1.1321 3.2057 -0.6002
H -2.2966 1.8942 -0.3902
H -1.0337 1.7705 -1.6263
H -0.3239 3.0855 1.8151
H -1.6295 1.9461 2.0881
H 0.0187 1.5180 2.5515

### CC(=O)c1ccncc1C(N)=O, C8H8N2O2

Harmonic vibrations (cm^-1): 40, 55, 102, 118, 158, 216, 244, 310, 345, 372, 401, 422, 500, 557, 612, 615, 640, 650, 725, 753, 798, 806, 848, 967, 981, 1005, 1036, 1078, 1101, 1129, 1160, 1208, 1248, 1291, 1308, 1394, 1400, 1441, 1468, 1480, 1520, 1592, 1629, 1639, 1744, 1755, 3048, 3121, 3169, 3180, 3199, 3201, 3557, 3711
Zero-point energy: 4.156 eV
Entropy at 298.15 K (vibrations below 60 cm^-1 counted as 60): 434.3 J/(mol K)
Rotational constants (GHz): 1.093, 1.032, 0.593

20
CC(=O)c1ccncc1C(N)=O
C 1.6283 0.7230 -1.9407
C 0.2965 0.8541 -1.2595
O -0.4203 1.8189 -1.4317
C -0.1170 -0.2808 -0.3631
C -0.1890 -1.5491 -0.9407
C -0.5909 -2.6296 -0.1726
N -0.8745 -2.5389 1.1288
C -0.7671 -1.3348 1.6838
C -0.4210 -0.1651 0.9973
C -0.3470 1.0695 1.8593
N -0.7697 2.2303 1.3175
O 0.0374 0.9752 3.0123
H 2.4089 0.6966 -1.1791
H 1.6941 -0.2137 -2.4919
H 1.7827 1.5654 -2.6071
H 0.0460 -1.6931 -1.9859
H -0.6774 -3.6130 -0.6155
H -0.9639 -1.2643 2.7448
H -0.7111 3.0516 1.8916
H -1.0450 2.2978 0.3524

### CC(=O)c1ccncc1Cc1ccccc1, C14H13NO

Harmonic vibrations (cm^-1): 34, 48, 57, 78, 115, 136, 162, 199, 247, 259, 342, 366, 378, 410, 438, 473, 530, 593, 601, 614, 627, 652, 711, 725, 757, 774, 828, 841, 858, 862, 917, 946, 956, 982, 990, 993, 1007, 1019, 1035, 1050, 1080, 1100, 1101, 1172, 1181, 1201, 1216, 1225, 1227, 1260, 1294, 1304, 1337, 1353, 1372, 1395, 1440, 1466, 1478, 1479, 1490, 1523, 1532, 1599, 1631, 1636, 1652, 1757, 3035, 3047, 3104, 3111, 3156, 3162, 3168, 3174, 3179, 3188, 3194, 3196, 3207
Zero-point energy: 6.387 eV
Entropy at 298.15 K (vibrations below 60 cm^-1 counted as 60): 491.7 J/(mol K)
Rotational constants (GHz): 0.940, 0.414, 0.360

29
CC(=O)c1ccncc1Cc1ccccc1
C -0.5021 1.5445 1.8633
C 0.6758 1.4780 0.9344
O 1.8106 1.3099 1.3263
C 0.4023 1.6009 -0.5384
C -0.2187 2.7355 -1.0448
C -0.3973 2.8514 -2.4189
N -0.0243 1.9120 -3.2860
C 0.5527 0.8176 -2.7814
C 0.8039 0.6000 -1.4299
C 1.4175 -0.6933 -0.9576
C 0.5019 -1.4394 -0.0131
C 0.9376 -1.8237 1.2526
C 0.0808 -2.4856 2.1278
C -1.2249 -2.7687 1.7457
C -1.6693 -2.3900 0.4817
C -0.8118 -1.7290 -0.3885
H -0.1571 1.5852 2.8917
H -1.1032 0.6448 1.7101
H -1.1351 2.4012 1.6359
H -0.5452 3.5313 -0.3893
H -0.8646 3.7330 -2.8380
H 0.8374 0.0586 -3.5015
H 2.3639 -0.4932 -0.4569
H 1.6314 -1.3130 -1.8305
H 1.9461 -1.5827 1.5613
H 0.4329 -2.7721 3.1088
H -1.8918 -3.2799 2.4253
H -2.6829 -2.6083 0.1758
H -1.1663 -1.4251 -1.3658

### CC(=O)c1ccncc1O, C7H7NO2

Harmonic vibrations (cm^-1): 83, 140, 166, 242, 244, 354, 430, 433, 476, 533, 596, 619, 625, 730, 764, 809, 832, 857, 938, 976, 977, 1051, 1086, 1095, 1191, 1244, 1266, 1334, 1348, 1388, 1410, 1470, 1478, 1487, 1522, 1606, 1655, 1712, 3052, 3124, 3170, 3182, 3191, 3211, 3469
Zero-point energy: 3.568 eV
Entropy at 298.15 K (vibrations below 60 cm^-1 counted as 60): 376.5 J/(mol K)
Rotational constants (GHz): 2.344, 1.215, 0.804

17
CC(=O)c1ccncc1O
C -2.0468 1.4654 0.2022
C -1.4681 0.1762 -0.3070
O -2.1775 -0.6226 -0.9107
C -0.0403 -0.1192 -0.0728
C 0.8105 0.7679 0.6007
C 2.1370 0.4375 0.7859
N 2.6698 -0.7153 0.3465
C 1.8774 -1.5625 -0.2882
C 0.5151 -1.3220 -0.5291
O -0.1782 -2.2594 -1.1832
H -1.9443 1.5246 1.2853
H -3.0958 1.5076 -0.0703
H -1.5190 2.3161 -0.2275
H 0.4365 1.7096 0.9750
H 2.8089 1.1092 1.3010
H 2.3080 -2.4906 -0.6414
H -1.0932 -1.9227 -1.2663

### CC(=O)c1ccncc1[N+](=O)[O-], C7H6N2O3

Harmonic vibrations (cm^-1): 8, 77, 104, 112, 167, 196, 260, 308, 350, 397, 416, 512, 556, 607, 628, 705, 728, 758, 787, 859, 871, 963, 990, 1008, 1034, 1070, 1098, 1159, 1210, 1263, 1276, 1316, 1388, 1399, 1436, 1468, 1483, 1514, 1583, 1600, 1655, 1772, 3045, 3129, 3172, 3187, 3210, 3219
Zero-point energy: 3.475 eV
Entropy at 298.15 K (vibrations below 60 cm^-1 counted as 60): 425.1 J/(mol K)
Rotational constants (GHz): 1.213, 1.028, 0.616

18
CC(=O)c1ccncc1[N+](=O)[O-]
C 2.4105 -0.3296 0.5380
C 1.2215 -1.1067 0.0505
O 1.2680 -2.2747 -0.2508
C -0.1276 -0.4257 0.1183
C -1.0095 -0.8243 1.1170
C -2.2545 -0.2164 1.2115
N -2.6808 0.7435 0.3855
C -1.8490 1.1246 -0.5804
C -0.5838 0.5704 -0.7351
N 0.2434 1.0266 -1.8518
O 1.2781 0.4087 -2.0667
O -0.1482 1.9840 -2.4976
H 3.3209 -0.8037 0.1846
H 2.3743 0.7089 0.2207
H 2.3981 -0.3510 1.6297
H -0.7264 -1.6063 1.8065
H -2.9484 -0.5168 1.9850
H -2.1865 1.8882 -1.2651

### CC(=O)c1cnccc1-c1ccccc1, C13H11NO

Harmonic vibrations (cm^-1): 56, 61, 70, 89, 110, 134, 196, 260, 294, 315, 353, 393, 412, 499, 542, 583, 611, 614, 626, 635, 714, 733, 762, 790, 797, 857, 865, 941, 953, 982, 994, 1002, 1011, 1015, 1035, 1038, 1059, 1065, 1101, 1118, 1175, 1201, 1203, 1238, 1272, 1310, 1317, 1337, 1358, 1395, 1436, 1470, 1478, 1484, 1511, 1541, 1591, 1626, 1631, 1653, 1749, 3045, 3126, 3168, 3175, 3178, 3178, 3180, 3190, 3198, 3200, 3210
Zero-point energy: 5.611 eV
Entropy at 298.15 K (vibrations below 60 cm^-1 counted as 60): 471.2 J/(mol K)
Rotational constants (GHz): 0.994, 0.494, 0.370

26
CC(=O)c1cnccc1-c1ccccc1
C -1.3096 0.3020 -2.1772
C -2.0193 -0.2121 -0.9518
O -3.1842 0.0440 -0.7315
C -1.2825 -1.1764 -0.0688
C -1.8804 -2.4214 0.1381
N -1.3260 -3.4177 0.8257
C -0.1247 -3.1787 1.3601
C 0.5427 -1.9688 1.2430
C -0.0350 -0.9285 0.5150
C 0.6346 0.3872 0.4370
C -0.0798 1.5605 0.6906
C 0.5519 2.7965 0.6209
C 1.9017 2.8740 0.2953
C 2.6210 1.7093 0.0473
C 1.9924 0.4723 0.1224
H -1.8629 1.1378 -2.5946
H -0.2825 0.5884 -1.9659
H -1.2825 -0.5100 -2.9065
H -2.8555 -2.6117 -0.2928
H 0.3157 -3.9912 1.9232
H 1.4915 -1.8222 1.7403
H -1.1264 1.5023 0.9593
H -0.0096 3.6970 0.8254
H 2.3913 3.8358 0.2384
H 3.6695 1.7643 -0.2088
H 2.5488 -0.4324 -0.0841